**Geometry (calculated, isolated molecules, Å, at the energy minimum)**

34
C14H16O3Si
H 2.558 -0.684 1.624
C -0.360 -1.936 0.413
H 3.350 2.001 -1.770
H 3.472 -2.104 -1.553
H -0.748 -2.400 -0.483
O 1.714 -1.922 -0.657
C -1.180 -1.658 1.495
C -0.198 0.463 -2.353
H -2.303 0.113 -2.664
H -2.229 -1.916 1.447
C 0.992 -1.606 0.464
C -1.541 0.536 -2.025
C -3.678 1.666 0.672
C 1.523 -0.986 1.591
H -4.754 1.531 0.710
H -3.443 2.729 0.745
C 3.082 -1.598 -0.670
O -3.263 1.131 -0.571
C -0.974 1.705 0.011
H 2.721 0.132 -3.206
O 3.316 -0.225 -0.742
H -3.211 1.132 1.502
H 3.573 -1.972 0.230
Si 2.585 0.747 -1.867
C 0.688 -0.719 2.674
H 1.103 -0.239 3.550
C 0.791 1.001 -1.517
H 0.088 -0.039 -3.269
C 0.369 1.628 -0.343
C -1.931 1.145 -0.831
H -1.298 -0.836 3.481
H -1.254 2.178 0.940
H 1.100 2.052 0.336
C -0.660 -1.049 2.636

Structure: COc1ccc([SiH2]OCOc2ccccc2)cc1

19
C4H11O2PSi
H 0.338 -3.277 1.311
C 0.564 0.469 0.951
H 1.742 -2.273 1.663
C -0.711 2.455 -1.570
H -2.325 -0.290 0.513
C -1.662 -1.152 0.450
H -1.272 -1.224 -0.564
H 1.492 0.623 1.506
H 1.959 2.577 -1.028
C 0.805 -2.315 1.107
H -2.236 -2.049 0.680
O 0.875 0.301 -0.438
O -1.655 2.124 -0.877
H -0.075 1.343 1.101
H 1.014 -2.233 0.041
H -0.840 3.304 -2.276
H 1.326 1.036 -2.789
Si 0.976 1.559 -1.459
P -0.314 -0.979 1.679

Structure: CP(C)CO[SiH2]C=O

28
C9H15O2PSi
H -0.802 -0.001 -1.490
H 1.478 4.065 -1.147
C -1.122 -1.363 1.454
C 0.133 -1.717 0.969
H -0.212 4.034 -1.647
O 1.308 1.277 0.852
P 0.774 1.829 -1.783
H -3.236 -1.519 1.161
H -1.080 1.264 -0.277
H -1.204 -0.755 2.345
H 1.237 -2.781 -0.516
H -1.613 1.495 -1.957
H 1.955 0.034 -0.690
H -3.042 -2.923 -0.868
C 1.837 1.098 -0.463
C -0.894 -2.947 -0.822
C 0.546 3.504 -1.071
C -2.154 -2.588 -0.353
H 0.239 3.454 -0.028
H -0.800 -3.563 -1.705
O 1.284 -1.311 1.592
C -0.833 1.076 -1.322
H 2.822 1.566 -0.525
H 0.752 0.676 3.168
H 3.027 0.176 2.440
Si 1.609 0.232 2.061
C -2.262 -1.798 0.786
C 0.251 -2.513 -0.165

Structure: CP(C)CO[SiH2]Oc1ccccc1

20
C4H10F3OPSi
P -0.943 -0.555 -2.002
C 0.185 0.695 2.517
H -0.807 -1.528 0.274
F 0.277 1.326 3.692
F -1.108 0.650 2.179
F 0.596 -0.560 2.692
C 1.006 1.421 1.473
H 2.039 1.436 1.819
H -1.046 2.153 -0.524
C 0.609 -1.522 -2.293
O 0.924 0.752 0.251
H -1.937 -2.398 -0.782
H -2.411 -0.855 -0.074
C -1.574 -1.413 -0.491
H 1.202 -1.037 -3.066
H 0.335 -2.513 -2.653
H 0.631 2.446 1.427
H 0.827 1.915 -2.019
Si -0.019 1.215 -1.030
H 1.212 -1.628 -1.391

Structure: CP(C)[SiH2]OCC(F)(F)F